Computed positions (bohr) and forces (hartree/bohr, ±0.00018), one bond to hydrogen stretched or pressed. Atoms in the order of the SMILES, hydrogens last

| molecule | bond | relaxed length (bohr) | length (bohr) | force on H, away from its neighbour (hartree/bohr) | energy above the relaxed shape (hartree) |
| --- | --- | --- | --- | --- | --- |
| N/C=C/[C@@H](C=O)CCl | C7–H15 | 2.052 | 2.463 | -0.0784 | 0.0199 |
| C#CCC(=O)/C=C(\O)[C@@H]1CO1 | C9–H17 | 2.047 | 2.253 | -0.0533 | 0.0061 |
| CSc1ccc(C)[nH]1 | C7–H14 | 2.062 | 2.267 | -0.0503 | 0.0057 |
| CC/C=C(/O)CCC | C2–H13 | 2.064 | 1.898 | 0.0712 | 0.0054 |
| CC#CC(=O)CCl | C1–H10 | 2.057 | 2.468 | -0.0773 | 0.0196 |
| NCC(=O)S | C2–H9 | 2.062 | 1.898 | 0.0714 | 0.0054 |
| N=C/C=C/CCO | C4–H11 | 2.050 | 1.887 | 0.0740 | 0.0055 |
| C[Si](C)(C)CCC(F)F | C1–H12 | 2.062 | 1.897 | 0.0717 | 0.0054 |

## N/C=C/[C@@H](C=O)CCl

atom x y z Fx Fy Fz
N1 -3.525 -4.177 1.010 -0.0001 0.0004 0.0000
C2 -2.576 -1.746 0.759 -0.0007 -0.0001 -0.0001
C3 -0.197 -1.138 0.164 0.0008 -0.0002 -0.0011
C4 0.749 1.533 0.129 0.0005 0.0043 0.0010
C5 2.717 1.804 2.190 0.0019 0.0004 -0.0004
O6 4.922 2.258 1.812 -0.0013 -0.0006 0.0010
C7 1.859 2.328 -2.394 0.0256 0.0647 0.0020
Cl8 -0.529 2.449 -4.768 0.0015 0.0005 0.0014
H9 -2.455 -5.540 0.226 0.0002 -0.0002 -0.0001
H10 -5.359 -4.368 0.553 0.0001 0.0001 0.0002
H11 -3.927 -0.269 1.190 0.0001 0.0000 0.0000
H12 1.156 -2.607 -0.304 0.0001 -0.0002 0.0001
H13 -0.818 2.791 0.624 0.0003 -0.0004 -0.0001
H14 1.998 1.485 4.123 -0.0001 0.0000 -0.0001
H15 2.867 4.571 -2.260 -0.0308 -0.0720 -0.0034
H16 3.287 0.999 -3.029 0.0019 0.0033 -0.0003

## C#CCC(=O)/C=C(\O)[C@@H]1CO1

atom x y z Fx Fy Fz
C1 3.875 5.276 0.888 0.0002 -0.0015 0.0005
C2 4.140 3.108 1.535 -0.0003 0.0016 -0.0005
C3 4.437 0.484 2.311 0.0003 -0.0005 0.0001
C4 2.317 -1.305 1.551 -0.0002 -0.0002 -0.0001
O5 2.689 -3.594 1.875 0.0001 0.0003 0.0000
C6 -0.011 -0.333 0.549 0.0003 0.0008 0.0000
C7 -1.889 -1.970 -0.083 -0.0021 -0.0024 0.0008
O8 -1.728 -4.449 0.189 0.0009 0.0003 0.0003
C9 -4.324 -1.159 -1.195 -0.0406 -0.0246 0.0126
C10 -4.355 0.133 -3.649 -0.0007 -0.0009 -0.0002
O11 -4.747 1.484 -1.351 0.0003 -0.0021 0.0010
H12 3.643 7.187 0.328 0.0001 0.0004 -0.0002
H13 6.182 -0.306 1.555 -0.0002 0.0001 0.0000
H14 4.590 0.369 4.365 0.0000 -0.0001 0.0001
H15 -0.301 1.666 0.301 0.0000 -0.0002 0.0000
H16 -0.017 -4.765 0.904 -0.0005 0.0001 -0.0003
H17 -6.102 -2.406 -0.596 0.0426 0.0289 -0.0140
H18 -6.000 -0.046 -4.848 -0.0002 0.0000 -0.0001
H19 -2.568 0.509 -4.571 0.0000 -0.0001 0.0000

## CSc1ccc(C)[nH]1

atom x y z Fx Fy Fz
C1 2.286 1.356 -5.697 -0.0003 0.0001 0.0000
S2 -0.631 2.142 -4.155 -0.0002 0.0002 -0.0003
C3 -0.123 0.602 -1.281 -0.0003 0.0002 0.0004
C4 1.837 -0.836 -0.371 0.0007 -0.0006 -0.0001
C5 1.166 -1.582 2.134 0.0004 0.0001 -0.0001
C6 -1.160 -0.586 2.677 -0.0017 0.0018 0.0015
C7 -2.760 -0.750 4.983 -0.0072 0.0403 0.0164
N8 -1.927 0.745 0.576 0.0000 -0.0002 -0.0002
H9 2.456 -0.679 -5.920 0.0001 -0.0002 0.0000
H10 3.882 2.094 -4.637 0.0002 0.0000 0.0001
H11 2.219 2.246 -7.547 0.0000 0.0000 0.0000
H12 3.543 -1.308 -1.370 -0.0002 0.0001 0.0002
H13 2.278 -2.724 3.398 0.0002 -0.0001 0.0001
H14 -3.164 1.295 5.875 0.0088 -0.0455 -0.0196
H15 -4.577 -1.641 4.590 -0.0002 0.0022 0.0007
H16 -1.798 -1.879 6.404 -0.0002 0.0018 0.0008
H17 -3.563 1.690 0.421 0.0000 0.0001 0.0002

## CC/C=C(/O)CCC

atom x y z Fx Fy Fz
C1 1.718 -0.854 -4.691 0.0000 -0.0017 0.0011
C2 0.068 1.201 -3.511 0.0097 -0.0488 0.0448
C3 1.259 2.311 -1.196 0.0007 -0.0002 0.0013
C4 0.341 2.269 1.157 0.0005 0.0000 0.0001
O5 1.644 3.271 3.171 0.0001 0.0002 0.0000
C6 -2.104 1.173 2.047 0.0004 -0.0004 0.0000
C7 -1.741 -1.180 3.691 -0.0002 -0.0001 0.0001
C8 -0.576 -3.375 2.244 -0.0003 0.0004 0.0002
H9 1.981 -2.417 -3.376 0.0002 0.0002 -0.0006
H10 0.866 -1.594 -6.414 0.0001 0.0001 0.0001
H11 3.580 -0.113 -5.171 0.0000 0.0001 0.0001
H12 -1.782 0.419 -3.068 0.0000 -0.0010 0.0010
H13 -0.218 2.571 -4.793 -0.0103 0.0515 -0.0481
H14 3.094 3.198 -1.477 -0.0004 -0.0001 0.0001
H15 3.236 3.905 2.573 -0.0004 -0.0002 0.0000
H16 -3.294 0.715 0.434 -0.0002 -0.0001 -0.0002
H17 -3.077 2.626 3.140 -0.0002 0.0003 0.0003
H18 -3.579 -1.739 4.441 0.0002 0.0001 0.0000
H19 -0.558 -0.694 5.306 0.0000 0.0001 0.0000
H20 -0.357 -5.028 3.450 0.0001 -0.0002 0.0001
H21 1.279 -2.869 1.509 0.0002 -0.0001 -0.0001
H22 -1.762 -3.911 0.643 0.0001 0.0000 -0.0001

## CC#CC(=O)CCl

atom x y z Fx Fy Fz
C1 0.040 4.818 1.347 0.0282 0.0067 0.0587
C2 -0.413 2.149 0.868 0.0018 0.0024 0.0034
C3 -0.818 -0.062 0.470 0.0000 0.0000 -0.0001
C4 -1.242 -2.718 0.001 -0.0004 -0.0005 0.0001
O5 -3.087 -3.835 0.769 0.0002 0.0003 0.0000
C6 0.797 -4.123 -1.439 0.0002 -0.0002 0.0001
Cl7 1.692 -2.500 -4.237 0.0001 0.0001 -0.0002
H8 1.272 5.614 -0.093 0.0021 0.0003 0.0033
H9 -1.735 5.858 1.348 0.0017 0.0002 0.0037
H10 1.115 5.118 3.548 -0.0337 -0.0094 -0.0689
H11 0.084 -5.975 -1.949 0.0001 0.0002 0.0001
H12 2.475 -4.295 -0.262 -0.0002 0.0000 -0.0001

## NCC(=O)S

atom x y z Fx Fy Fz
N1 -0.601 -3.079 1.103 0.0000 0.0000 0.0010
C2 0.891 -1.167 -0.140 -0.0121 0.0189 0.0632
C3 -0.299 1.454 -0.215 0.0000 0.0004 0.0017
O4 -2.305 1.963 0.717 -0.0003 0.0004 -0.0002
S5 1.617 3.725 -1.832 0.0001 0.0000 -0.0001
H6 -1.009 -2.527 2.885 -0.0002 -0.0001 0.0003
H7 -2.286 -3.259 0.220 -0.0004 -0.0002 -0.0002
H8 2.723 -0.987 0.790 -0.0003 0.0006 0.0014
H9 1.253 -1.689 -1.929 0.0133 -0.0200 -0.0672
H10 -0.017 5.612 -1.444 -0.0001 0.0000 -0.0001

## N=C/C=C/CCO

atom x y z Fx Fy Fz
N1 -6.727 -1.015 -1.583 0.0002 0.0003 0.0000
C2 -4.411 -1.641 -1.300 0.0002 -0.0006 0.0001
C3 -2.436 0.264 -1.114 0.0000 0.0026 -0.0001
C4 -0.003 -0.351 -0.799 -0.0181 0.0681 -0.0042
C5 2.097 1.521 -0.564 -0.0010 0.0016 0.0000
C6 3.518 1.254 1.913 0.0001 0.0000 -0.0002
O7 4.649 -1.184 1.939 -0.0005 0.0002 -0.0003
H8 -7.835 -2.583 -1.671 -0.0001 -0.0002 -0.0001
H9 -3.784 -3.607 -1.177 -0.0002 0.0000 0.0000
H10 -3.038 2.217 -1.243 -0.0003 -0.0002 0.0000
H11 0.479 -2.172 -0.681 0.0189 -0.0714 0.0046
H12 3.451 1.249 -2.097 0.0002 -0.0001 -0.0002
H13 1.354 3.438 -0.712 0.0003 0.0001 0.0000
H14 4.961 2.726 2.048 -0.0001 -0.0001 0.0001
H15 2.210 1.468 3.498 0.0001 0.0000 0.0000
H16 5.471 -1.421 3.532 0.0002 -0.0001 0.0003

## C[Si](C)(C)CCC(F)F

atom x y z Fx Fy Fz
C1 -0.848 -1.038 4.008 -0.0353 0.0082 -0.0570
Si2 1.147 0.505 1.539 -0.0011 0.0002 -0.0010
C3 2.292 3.636 2.697 -0.0002 -0.0002 0.0001
C4 3.897 -1.572 0.765 0.0004 0.0002 0.0003
C5 -0.794 1.029 -1.388 0.0001 0.0001 0.0000
C6 -1.878 -1.384 -2.543 0.0003 0.0002 -0.0004
C7 -3.433 -0.860 -4.860 0.0006 0.0005 -0.0004
F8 -5.494 0.555 -4.254 -0.0002 0.0001 0.0000
F9 -4.314 -3.058 -5.864 -0.0001 -0.0004 0.0000
H10 -1.498 -2.898 3.404 -0.0007 0.0002 -0.0013
H11 -2.512 0.100 4.441 -0.0005 0.0001 -0.0014
H12 0.128 -1.269 5.618 0.0371 -0.0086 0.0607
H13 3.446 4.582 1.275 0.0001 0.0000 0.0000
H14 0.712 4.879 3.154 0.0001 0.0000 0.0000
H15 3.437 3.424 4.398 0.0001 0.0001 0.0000
H16 5.092 -1.851 2.423 0.0000 0.0000 -0.0002
H17 3.286 -3.433 0.124 -0.0001 -0.0002 -0.0001
H18 5.068 -0.743 -0.717 -0.0001 -0.0001 0.0001
H19 0.386 2.002 -2.783 -0.0001 0.0000 -0.0001
H20 -2.337 2.324 -0.931 0.0002 0.0000 0.0000
H21 -3.095 -2.379 -1.209 -0.0001 -0.0001 0.0003
H22 -0.373 -2.679 -3.100 0.0000 -0.0001 0.0001
H23 -2.404 0.142 -6.341 -0.0003 -0.0002 0.0004